## Conformers (calculated, isolated molecules, atoms numbered as in the SMILES, hydrogens last, ±0.4 kJ/mol)

### CCc1ncnc([C@H](C)C2CCCC2)c1[N+](=O)[O-]

conformer,shape,relative energy (kJ/mol)
1,C1-C2-C3-N4 80°; N6-C7-C8-C9 65°; C7-C8-C10-C11 -174°; C7-C15-N16-O17 68°,0.00
2,C1-C2-C3-N4 -85°; N6-C7-C8-C9 62°; C7-C8-C10-C11 -176°; C7-C15-N16-O17 86°,1.51
3,C1-C2-C3-N4 80°; N6-C7-C8-C9 65°; C7-C8-C10-C11 -171°; C7-C15-N16-O17 68°,2.98
4,C1-C2-C3-N4 -14°; N6-C7-C8-C9 64°; C7-C8-C10-C11 -173°; C7-C15-N16-O17 70°,6.02
5,C1-C2-C3-N4 80°; N6-C7-C8-C9 49°; C7-C8-C10-C11 -52°; C7-C15-N16-O17 -111°,7.58

### [N-]=[N+]=NCC(=O)CS

conformer,shape,relative energy (kJ/mol)
1,N2-N3-C4-C5 61°; N3-C4-C5-O6 -13°; C4-C5-C7-S8 -84°; C5-C7-S8-H13 -60°,0.00
2,N2-N3-C4-C5 -58°; N3-C4-C5-O6 1°; C4-C5-C7-S8 -85°; C5-C7-S8-H13 -60°,0.50
3,N2-N3-C4-C5 -157°; N3-C4-C5-O6 -155°; C4-C5-C7-S8 68°; C5-C7-S8-H13 65°,1.08
4,N2-N3-C4-C5 75°; N3-C4-C5-O6 -109°; C4-C5-C7-S8 80°; C5-C7-S8-H13 63°,3.41
5,N2-N3-C4-C5 59°; N3-C4-C5-O6 -3°; C4-C5-C7-S8 -154°; C5-C7-S8-H13 -36°,4.54

### C=CO[C@H](/C=C/C1CCC1)c1ccc(N)cc1

conformer,shape,relative energy (kJ/mol)
1,C1-C2-O3-C4 -4°; C2-O3-C4-C5 -164°; O3-C4-C5-C6 122°; C5-C6-C7-C8 130°; O3-C4-C11-C12 -153°,0.00
2,C1-C2-O3-C4 -3°; C2-O3-C4-C5 -165°; O3-C4-C5-C6 0°; C5-C6-C7-C8 8°; O3-C4-C11-C12 -143°,2.10
3,C1-C2-O3-C4 8°; C2-O3-C4-C5 -82°; O3-C4-C5-C6 -4°; C5-C6-C7-C8 132°; O3-C4-C11-C12 -105°,2.24
4,C1-C2-O3-C4 8°; C2-O3-C4-C5 -82°; O3-C4-C5-C6 -5°; C5-C6-C7-C8 13°; O3-C4-C11-C12 -90°,4.05
5,C1-C2-O3-C4 -4°; C2-O3-C4-C5 -165°; O3-C4-C5-C6 121°; C5-C6-C7-C8 -129°; O3-C4-C11-C12 -152°,4.05